**Computed geometry and vibrations of CC(=O)N[C@]1(Cl)Cc2c(/C=N/O)n[nH]c2C[C@H]1F, C10H12ClFN4O2 (isolated molecules, Å, at the energy minimum)**

30
C10H12ClFN4O2
O 1.1032 -2.3038 2.4852
H -0.0524 -1.8506 -0.3930
H 2.4392 2.7870 -0.0637
H -2.2056 0.7717 0.3248
F -1.0997 1.2055 2.5242
H -1.6678 -0.4082 -0.8490
C 1.5351 -3.5558 0.4892
C -0.8029 -0.6470 1.1099
C 1.0916 0.9198 1.7016
O -2.5491 1.5710 -4.1579
C -0.2479 1.1613 -0.4565
H 0.0279 -0.3572 3.0940
H -3.3504 1.0469 -4.0954
C 0.8244 1.4691 0.3433
H 1.3485 1.7042 2.4140
N -1.9349 1.3403 -2.9228
C -1.3326 0.2268 -0.0287
H -0.5117 2.6523 -3.6435
N 1.0780 2.6402 -1.5595
N 1.5838 2.3486 -0.3503
C -0.1679 0.2282 2.2039
H 1.9085 0.1971 1.6878
N 0.1308 -1.5859 0.5608
C -0.0426 1.9194 -1.6344
H 1.7682 -3.2488 -0.5286
C 0.9181 -2.4402 1.2932
C -0.8494 2.0095 -2.8363
H 2.4354 -3.8932 0.9911
H 0.8286 -4.3845 0.4468
Cl -2.2062 -1.5237 1.8496

Vibrational wavenumbers, cm⁻¹: 41, 50, 61, 75, 84, 89, 132, 147, 155, 197, 211, 243, 274, 296, 329, 339, 376, 392, 396, 404, 420, 436, 515, 520, 524, 538, 590, 614, 663, 670, 699, 723, 741, 826, 874, 885, 934, 943, 964, 981, 993, 1015, 1027, 1060, 1087, 1093, 1152, 1176, 1188, 1229, 1235, 1260, 1266, 1275, 1302, 1336, 1360, 1374, 1391, 1405, 1411, 1446, 1474, 1476, 1488, 1496, 1524, 1544, 1560, 1633, 1684, 1771, 3054, 3058, 3071, 3103, 3120, 3129, 3148, 3171, 3171, 3612, 3677, 3843
Zero-point energy: 599.6 kJ/mol
Entropy at 298.15 K (vibrations below 60 cm^-1 counted as 60): 557.8 J/(mol K)
Rotational constants (GHz): 0.534, 0.257, 0.238